Reaction thermochemistry, calculated (isolated molecules, 298.15 K, ±2 kJ/mol)

| reaction | type | reaction enthalpy (kJ/mol) | ΔG (kJ/mol) |
| --- | --- | --- | --- |
| NCC1CCN(C=O)C1 + C -> CC1CCN(C=O)C1 + CN | exchange of groups with methane | 20 | 12 |
| NCC1CCN(C=O)C1 + ClCl -> NCC1CN(C=O)CC1Cl + Cl | chlorination of a saturated carbon | -126 | -122 |
| NCC1CCN(C=O)C1 + OO -> NCC1CCN(C(=O)O)C1 + O | oxidation of the C(=O)-H group with hydrogen peroxide | -349 | -342 |
| NCC1CCN(C=O)C1 + ClCl -> NCC1CCN(C=O)C1Cl + Cl | chlorination of a saturated carbon | -138 | -135 |
| CCCSCC(=O)O -> CCCSC + O=C=O | loss of carbon dioxide | -31 | -77 |
| CCCSCC(=O)O + OO -> CCCS(=O)CC(=O)O + O | oxidation of the sulfur atom with hydrogen peroxide | -224 | -215 |
| CCCSCC(=O)O + ClCl -> CCCSC(Cl)C(=O)O + Cl | chlorination of a saturated carbon | -102 | -99 |
| CCCSCC(=O)O + ClCl -> CCC(Cl)SCC(=O)O + Cl | chlorination of a saturated carbon | -124 | -121 |
| CCC(CC=O)C(C)C + [H][H] -> CCC(CCO)C(C)C | hydrogenation of the C=O bond | -64 | -27 |
| CCC(CC=O)C(C)C + C -> C=O + CCC(CC)C(C)C | exchange of groups with methane | 56 | 52 |
| CCC(CC=O)C(C)C + OO -> CCC(CC(=O)O)C(C)C + O | oxidation of the C(=O)-H group with hydrogen peroxide | -372 | -366 |
| CCC(CC=O)C(C)C + CN -> CCC(CC=NC)C(C)C + O | imine formation with methylamine | -19 | -14 |
| C#CC=CBr + Cl -> C#CC(Cl)CBr | addition of hydrogen chloride to the C=C bond | -44 | 0 |
| C#CC=CBr + [H][H] -> C=CC=CBr | hydrogenation of the C#C bond to C=C | -181 | -143 |
| C#CC=CBr + Cl -> C#CCC(Cl)Br | addition of hydrogen chloride to the C=C bond | -44 | 0 |
| C#CC=CBr + Cl -> C#CC=CCl + Br | exchange of bromine for chlorine | 5 | 4 |
| C=CCC(Br)OC + Cl -> C=CCC(Cl)OC + Br | exchange of bromine for chlorine | 7 | 7 |
| C=CCC(Br)OC + Cl -> COC(Br)CC(C)Cl | addition of hydrogen chloride to the C=C bond | -76 | -29 |
| C=CCC(Br)OC + ClCl -> C=CCC(Cl)(Br)OC + Cl | chlorination of a saturated carbon | -118 | -115 |
| C=CCC(Br)OC + Br -> COC(Br)CCCBr | addition of hydrogen bromide to the C=C bond | -72 | -26 |
| O=C1C=CC=CC1Br + Cl -> O=C1C(Br)C=CCC1Cl | addition of hydrogen chloride to the C=C bond | -29 | 16 |
| O=C1C=CC=CC1Br + O -> O=C1C(Br)C=CCC1O | addition of water to the C=C bond | -29 | 19 |
| O=C1C=CC=CC1Br + O -> OC1(O)C=CC=CC1Br | hydration of the carbonyl group | -7 | 43 |
| O=C1C=CC=CC1Br + [H][H] -> OC1C=CC=CC1Br | hydrogenation of the C=O bond | -62 | -24 |
| FCC=CCS + Cl -> FCC(Cl)CCS | addition of hydrogen chloride to the C=C bond | -64 | -19 |
| FCC=CCS + O -> OC(CF)CCS | addition of water to the C=C bond | -51 | -2 |
| FCC=CCS + O -> OC(CS)CCF | addition of water to the C=C bond | -54 | -4 |
| FCC=CCS + C -> CC=CCF + CS | exchange of groups with methane | 13 | 5 |
| CC1CC(CO)OC1=O + ClCl -> CC1(Cl)CC(CO)OC1=O + Cl | chlorination of a saturated carbon | -122 | -118 |
| CC1CC(CO)OC1=O + C -> CC1CC(C)C(=O)O1 + CO | exchange of groups with methane | 26 | 17 |
| CC1CC(CO)OC1=O -> CC1CC(C=O)OC1=O + [H][H] | loss of hydrogen from the alcohol | 91 | 53 |
| CC1CC(CO)OC1=O + ClCl -> CC1CC(Cl)(CO)OC1=O + Cl | chlorination of a saturated carbon | -138 | -135 |